Geometry (calculated, isolated molecules, Å, at the energy minimum)

39
C14H18N6O
N -0.2191 0.6294 -1.8601
H -3.6641 2.2919 0.8741
H -1.7163 -0.5196 -2.7076
H -3.7320 0.5781 1.2454
H 4.6842 -2.3778 -0.0313
N 2.1205 -0.2902 -0.6618
H 0.6001 -0.2216 -3.5796
C -3.0606 1.3835 0.9459
C 3.7960 -2.0834 -1.9793
C 0.0582 2.2483 2.6484
H -1.3824 -2.8695 -0.0117
O -0.5973 -1.7310 -1.5288
C -0.2591 2.0436 3.9820
N -1.4658 1.6110 4.3610
H 0.1410 0.8553 -0.9374
C 2.8106 -1.3954 -2.6681
H 0.4672 2.2261 4.7620
N -2.5204 1.0880 -0.3618
N -1.2566 -0.8553 0.5335
H -1.7867 1.7396 -0.6056
H 3.1486 -0.7614 1.0553
N -0.8234 2.0306 1.6678
C 1.9897 -0.5088 -1.9729
C -1.1741 -0.4472 -1.7665
H 0.2739 -2.2662 0.2801
C -2.0291 1.5997 2.0341
C 0.9313 0.3079 -2.6863
H 1.0413 2.5922 2.3554
H -3.3168 1.0311 3.6686
H -0.4954 -0.2155 0.7413
C 3.0744 -0.9601 -0.0067
C 3.9341 -1.8633 -0.6134
H -2.9467 -0.9151 -0.6562
H 4.4406 -2.7824 -2.4935
H 1.3950 1.2408 -3.0159
H 2.6622 -1.5473 -3.7282
C -2.3371 1.3930 3.3816
C -0.7080 -2.0190 -0.1189
C -2.0779 -0.2597 -0.5451

Structure: c1ccc(CN[C@H]2OCN[C@H]2NCc2cnccn2)nc1

39
C14H18N6O
O 0.9111 -1.1757 -0.8215
H -1.6639 -4.2929 3.8135
H 0.0791 -0.9603 -2.6839
H -2.0309 2.7129 -1.2897
H 2.6068 -2.0254 4.4073
N 0.1997 2.7134 -3.7393
C -1.3201 4.4369 -3.1383
C -0.7088 -3.8115 3.9796
N -0.8450 5.2945 -4.0394
N -0.2720 -3.0240 2.9940
H 2.1490 -0.8733 2.3471
H -1.9702 1.4317 -2.5030
C 0.6822 3.5706 -4.6380
N -1.3258 -0.6178 -1.1731
H -0.4385 -2.4154 -1.7998
C 1.3716 -1.5596 2.0083
C 0.9017 -2.4050 3.1598
H 1.3853 0.4722 0.2856
N 0.2609 -0.7944 1.4614
H 0.4419 1.2973 -1.8777
C -0.6885 0.4660 -0.4072
C 1.6690 -2.5544 4.3128
C -0.2034 -1.3569 -1.7073
H 1.7823 -3.5096 6.2336
H -0.4156 -4.6723 5.9233
N -0.2805 1.5818 -1.2241
C -1.3692 2.1839 -1.9780
C 1.2073 -3.3790 5.3278
C -0.0105 -4.0246 5.1602
H 0.5691 5.5305 -5.5262
H 1.5039 3.2280 -5.2526
H 1.8172 -2.2215 1.2550
C -0.8112 3.1479 -2.9826
H -2.1319 4.7836 -2.5117
C 0.1632 4.8499 -4.7903
C 0.5473 -0.2154 0.1831
H -1.3689 0.8126 0.3683
H -0.5365 -1.4199 1.4051
H -1.8573 -1.2047 -0.5419

Structure: c1ccc(CN[C@H]2OCN[C@@H]2NCc2cnccn2)nc1

48
C17H24ClN5O
H 0.0075 2.8669 -0.6841
Cl -1.9910 -2.0902 -3.1226
C 0.1129 3.5538 0.1584
C 0.4404 -0.7175 -5.7240
C -0.9972 0.9572 1.1786
H 2.2288 3.3432 0.2534
H 1.5230 3.9295 1.7377
C 1.3840 3.2066 0.9305
H -2.0535 -1.6509 0.6062
N -0.6462 -1.1961 -5.1219
N -1.3830 -2.6710 2.2774
H -0.7305 2.3805 2.7626
C 0.6526 -3.0037 1.0840
H 0.2304 4.5456 -0.2823
H -1.1998 4.4107 1.6332
H 1.8995 -0.7115 0.8787
H 1.2251 1.7728 2.5774
C -1.2790 -1.5305 1.3737
H -1.5690 0.9086 0.2434
H -0.9296 -2.4185 3.1495
H -2.0203 3.6124 0.3103
H -1.0256 -1.4466 -1.1291
N -0.0890 -1.5318 -0.7751
C -0.5420 -1.4487 -3.8294
H 2.4603 1.4000 1.4134
C 1.4400 1.7777 1.5090
O 2.1082 -1.5600 -1.2923
C 0.6299 -1.2427 -3.0999
H 1.3844 -2.8710 1.8806
H -0.3580 -4.5178 2.3286
C -1.1667 3.5300 0.9874
C -0.5869 -3.7164 1.6302
H -2.3707 2.2378 2.1982
C -1.4646 -0.1968 2.0666
C 1.6965 -0.7538 -3.8603
H -2.5131 -0.0615 2.3335
H 0.6238 0.9137 -0.2630
H 0.3463 -0.5051 -6.7797
C 0.5144 0.7808 0.8214
N 0.9508 -0.5650 1.2036
C 0.1161 -1.6191 0.6838
H 2.6420 -0.5889 -3.3627
H -1.1766 -4.1396 0.8139
C -1.3337 2.2853 1.8580
H 1.1349 -3.5110 0.2519
N 1.6218 -0.4806 -5.1600
H -0.8838 -0.1905 2.9924
C 0.9365 -1.4764 -1.6409

Structure: O=C(N[C@]12CCN[C@H]1C[C@H]1CCCCC[C@H]1N2)c1cncnc1Cl

48
C17H24ClN5O
H -1.5830 1.2060 1.0906
C -1.2269 3.7313 -1.7979
H 3.3434 1.5583 -0.3612
H -2.3221 4.4028 -4.7572
H 1.8161 -2.1249 1.6413
H 1.6037 -3.1362 0.2084
C 2.9640 1.0635 0.5319
N 0.9601 0.9732 -0.9453
H -2.8716 -2.1591 -0.1829
N 0.8506 0.2685 1.3944
H 1.8185 -1.2704 -1.2691
N -1.9754 4.3199 -2.7270
H -0.7995 -3.8991 0.6159
H -0.5903 -0.7459 2.4339
H -1.3802 4.0214 -0.7675
N 3.5552 -1.0686 -0.1141
N -0.8220 3.0539 -4.3793
C -0.3706 -0.5468 1.3791
C -1.7300 3.9421 -3.9790
Cl 1.0792 1.3546 -4.0168
H -1.4893 0.1629 -0.3173
C 1.4060 -2.1467 0.6290
C -1.5898 0.1600 0.7711
C -2.9355 -0.4515 1.1505
H -4.1514 -2.1976 1.0066
H 3.6604 -0.4181 1.9302
C 0.4770 2.2234 -0.8756
C 1.6489 0.3387 0.1973
H -0.4472 -1.8005 -0.3515
H -3.7183 0.0999 0.6256
C 2.0940 -1.0908 -0.2243
H -2.7389 -3.8011 1.9031
H 4.9395 0.1879 0.8567
C -0.0941 -1.8899 0.6834
C 3.8859 -0.0789 0.9127
H 0.9488 0.4961 -1.8297
H -0.2301 -3.4055 2.1933
H -2.2566 -2.3766 2.7812
H 2.8214 1.8014 1.3166
C -0.1034 2.4792 -3.4313
H 3.9120 -1.9877 0.1124
O 0.5361 2.9098 0.1381
H -3.1111 -0.2910 2.2187
C -2.2566 -2.8294 1.7866
C -0.2547 2.7669 -2.0749
C -0.8153 -3.0729 1.3312
C -3.0993 -1.9444 0.8657
H 0.6425 1.2118 1.6967

Structure: O=C(N[C@]12CCN[C@H]1C[C@H]1CCCCC[C@@H]1N2)c1cncnc1Cl